**Acidities, computed (gas phase, 298.15 K, from a machine-learned potential, ±0.02 eV)**

**CON1CCN(C(C)=O)CC1**

ion formed: atom | deprotonation enthalpy (eV)
[CH2-]C(=O)N1CCN(OC)CC1: C | 16.137

**CC(=O)Oc1cccc(CCC2CC2)c1**

[CH2-]C(=O)Oc1cccc(CCC2CC2)c1: C | 15.722

**CN(C)CCC(Cl)C(=O)O**

CN(C)CCC(Cl)C(=O)[O-]: O | 14.641
CN(C)CC[C-](Cl)C(=O)O: C | 15.664

**OCc1ccc2cccc(Cl)c2c1**

[O-]Cc1ccc2cccc(Cl)c2c1: O | 15.829

**CC(=O)ONC(=O)NCC#N**

CC(=O)O[N-]C(=O)NCC#N: N | 14.451
CC(=O)ONC(=O)[N-]CC#N: N | 14.540
[CH2-]C(=O)ONC(=O)NCC#N: C | 15.026
CC(=O)ONC(=O)N[CH-]C#N: C | 15.623

**CCCN(C)C(C)=O**

[CH2-]C(=O)N(C)CCC: C | 16.309